Conformers (calculated, isolated molecules, atoms numbered as in the SMILES, hydrogens last, ±0.1 kcal/mol)

C#CCC[C@@H](F)C#CC:

conformer,shape,relative energy (kcal/mol)
1,C2-C3-C4-C5 64°; C3-C4-C5-F6 61°,0.00
2,C2-C3-C4-C5 -62°; C3-C4-C5-F6 176°,0.27
3,C2-C3-C4-C5 180°; C3-C4-C5-F6 -62°,0.37
4,C2-C3-C4-C5 179°; C3-C4-C5-F6 60°,0.66
5,C2-C3-C4-C5 179°; C3-C4-C5-F6 59°,0.67

C#CCC[C@@H](F)C(F)(F)F:

conformer,shape,relative energy (kcal/mol)
1,C2-C3-C4-C5 63°; C3-C4-C5-F6 64°; C4-C5-C7-F8 64°,0.00
2,C2-C3-C4-C5 178°; C3-C4-C5-F6 61°; C4-C5-C7-F8 -179°,0.99
3,C2-C3-C4-C5 -57°; C3-C4-C5-F6 169°; C4-C5-C7-F8 -53°,1.44
4,C2-C3-C4-C5 171°; C3-C4-C5-F6 -57°; C4-C5-C7-F8 -66°,1.95
5,C2-C3-C4-C5 -72°; C3-C4-C5-F6 69°; C4-C5-C7-F8 -57°,2.91

C#CCC[C@@H](F)CCO:

conformer,shape,relative energy (kcal/mol)
1,C2-C3-C4-C5 64°; C3-C4-C5-F6 61°; C4-C5-C7-C8 -175°; C5-C7-C8-O9 76°; C7-C8-O9-H20 -53°,0.00
2,C2-C3-C4-C5 65°; C3-C4-C5-F6 62°; C4-C5-C7-C8 180°; C5-C7-C8-O9 -177°; C7-C8-O9-H20 -69°,1.38
3,C2-C3-C4-C5 -55°; C3-C4-C5-F6 -180°; C4-C5-C7-C8 -56°; C5-C7-C8-O9 -68°; C7-C8-O9-H20 41°,1.63
4,C2-C3-C4-C5 -59°; C3-C4-C5-F6 175°; C4-C5-C7-C8 -178°; C5-C7-C8-O9 -65°; C7-C8-O9-H20 172°,1.67
5,C2-C3-C4-C5 -82°; C3-C4-C5-F6 -63°; C4-C5-C7-C8 174°; C5-C7-C8-O9 -65°; C7-C8-O9-H20 174°,1.75